# Calculated isomers (isolated molecules, 298.15 K)

## C12H16O4S (±3 kJ/mol)

isomer: enthalpy above the lowest of these (kJ/mol)
CO[C@H]1C[C@@H]1[C@@H](Oc1ccccc1)S(C)(=O)=O: 251
COc1ccc([C@H](CC=O)CS(C)(=O)=O)cc1: 129
CC(C)c1cccc(C(=O)OCS(C)(=O)=O)c1: 37
O=S(=O)(O)O[C@H]1CCC[C@@H](c2ccccc2)C1: 0

## C10H14N2O (±2 kJ/mol)

C#C[C@H]1C[C@H](NN)[C@@H]1C#CCCO: 434
C=C[C@H]1c2ncoc2C[C@@H]1NCC: 95
C[C@H](C/C=N\O)c1ccccc1N: 66
c1cncc(O[C@H]2CCCNC2)c1: 0

## C12H19FN3O2PS (±1.3 kJ/mol)

CP(C)[C@H]1C[C@H](F)CS[C@H](O/C(=N\O)n2cccn2)C1: 16
CP(C)[C@H]1C[C@H](F)CS[C@@H](O/C(=N\O)n2cccn2)C1: 14
CP(C)[C@H]1C[C@H](F)CS[C@@H](O/C(=N/O)n2cccn2)C1: 3
CP(C)[C@H]1C[C@H](F)CS[C@H](O/C(=N/O)n2cccn2)C1: 0